Relaxed molecules, calculated positions (pm). Atoms in the order of the SMILES, hydrogens last

C1: at (-448.0, -45.6, -92.2)
O2: at (-366.4, 53.4, -32.9)
C3: at (-232.2, 41.6, -51.1)
C4: at (-154.1, 141.5, 7.6)
C5: at (-16.6, 138.5, -5.0)
C6: at (47.3, 36.8, -77.0)
C7: at (197.3, 31.6, -87.3)
C8: at (261.8, -33.1, 34.8)
O9: at (211.2, -161.4, 59.9)
O10: at (242.3, 53.6, 143.1)
C11: at (311.0, 11.5, 259.5)
C12: at (-31.9, -61.6, -134.8)
C13: at (-171.0, -60.6, -122.7)
H14: at (-436.6, -46.3, -200.8)
H15: at (-424.7, -144.7, -52.8)
H16: at (-550.1, -19.7, -66.6)
H17: at (-203.8, 220.2, 62.5)
H18: at (43.2, 215.4, 41.9)
H19: at (238.5, 131.8, -97.9)
H20: at (226.5, -26.6, -174.7)
H21: at (368.9, -47.8, 18.4)
H22: at (115.1, -154.5, 59.2)
H23: at (292.9, 86.8, 335.7)
H24: at (274.7, -85.3, 294.0)
H25: at (418.4, 4.4, 240.5)
H26: at (15.1, -140.9, -191.7)
H27: at (-228.9, -138.7, -169.6)

Bonds of each atom but hydrogen, with their lengths:
C1: O2 141.3, H14 109.2, H15 109.2, H16 108.4
O2: C1 141.3, C3 135.9
C3: O2 135.9, C4 139.7, C13 139.0
C4: C3 139.7, C5 138.1, H17 108.1
C5: C4 138.1, C6 140.0, H18 108.1
C6: C5 140.0, C7 150.4, C12 138.9
C7: C6 150.4, C8 152.5, H19 108.9, H20 109.0
C8: C7 152.5, O9 140.2, O10 140.1, H21 109.3
O9: C8 140.2, H22 96.3
O10: C8 140.1, C11 141.6
C11: O10 141.6, H23 108.6, H24 109.0, H25 109.3
C12: C6 138.9, C13 139.6, H26 108.3
C13: C3 139.0, C12 139.6, H27 107.9

Aromatic bonds: C3:C4, C3:C13, C4:C5, C5:C6, C6:C12, C12:C13

C8 [C@H]: H21, O9, O10 anticlockwise seen from C7

SMILES: COc1ccc(C[C@H](O)OC)cc1

---

C1: at (-176.4, 443.7, 120.0)
C2: at (-153.3, 328.1, 143.6)
C3: at (-127.0, 188.3, 174.0)
C4: at (-4.6, 133.2, 103.8)
O5: at (59.8, 188.8, 19.3)
O6: at (20.9, 9.5, 150.3)
C7: at (131.0, -58.9, 86.9)
C8: at (85.4, -129.1, -37.6)
C9: at (29.5, -256.3, -30.7)
C10: at (-13.6, -317.4, -147.8)
N11: at (-4.4, -261.0, -268.4)
C12: at (49.5, -139.0, -274.0)
C13: at (95.4, -69.4, -162.8)
H14: at (-196.6, 545.7, 98.5)
H15: at (-211.6, 126.0, 144.2)
H16: at (-114.3, 173.5, 281.2)
H17: at (165.0, -130.3, 161.3)
H18: at (209.7, 12.9, 65.1)
H19: at (19.6, -307.4, 64.1)
H20: at (-57.2, -416.5, -144.9)
H21: at (56.2, -94.5, -372.5)
H22: at (137.0, 29.9, -173.1)

Bonds of each atom but hydrogen, with their lengths:
C1: C2 120.2, H14 106.2
C2: C1 120.2, C3 145.5
C3: C2 145.5, C4 151.5, H15 109.2, H16 109.0
C4: C3 151.5, O5 119.9, O6 134.6
O5: C4 119.9
O6: C4 134.6, C7 144.3
C7: O6 144.3, C8 150.0, H17 108.6, H18 108.7
C8: C7 150.0, C9 139.1, C13 139.1
C9: C8 139.1, C10 138.9, H19 108.1
C10: C9 138.9, N11 133.5, H20 108.3
N11: C10 133.5, C12 133.5
C12: N11 133.5, C13 139.0, H21 108.3
C13: C8 139.1, C12 139.0, H22 108.2

Double bond: C4=O5
Triple bond: C1#C2
Aromatic bonds: C8:C9, C8:C13, C9:C10, C10:N11, N11:C12, C12:C13

SMILES: C#CCC(=O)OCc1ccncc1

---

C1: at (-237.1, 174.3, -9.4)
Si2: at (-55.7, 153.3, -46.0)
C3: at (28.6, 318.8, -60.0)
C4: at (-26.8, 47.4, -195.7)
C5: at (19.5, 65.3, 103.6)
N6: at (68.8, -50.6, 84.6)
O7: at (118.9, -104.6, 207.8)
C8: at (159.7, -232.9, 195.0)
O9: at (208.3, -289.2, 288.6)
C10: at (147.2, -297.8, 58.6)
N11: at (6.1, -303.4, 10.5)
O12: at (-81.2, -308.5, 95.4)
O13: at (-11.2, -306.6, -110.0)
H14: at (-286.1, 77.7, 2.4)
H15: at (-253.0, 231.8, 81.9)
H16: at (-286.5, 227.3, -91.0)
H17: at (15.4, 378.1, 30.6)
H18: at (135.6, 307.2, -77.5)
H19: at (-12.9, 375.8, -143.2)
H20: at (-70.9, 93.8, -284.0)
H21: at (-71.0, -51.5, -183.6)
H22: at (79.7, 34.1, -214.2)
H23: at (20.5, 106.6, 204.6)
H24: at (180.0, -400.9, 68.3)
H25: at (204.2, -245.6, -17.5)

Bonds of each atom but hydrogen, with their lengths:
C1: Si2 186.2, H14 109.0, H15 109.1, H16 109.1
Si2: C1 186.2, C3 186.3, C4 185.6, C5 189.2
C3: Si2 186.3, H17 109.1, H18 109.0, H19 109.1
C4: Si2 185.6, H20 109.1, H21 109.0, H22 108.9
C5: Si2 189.2, N6 127.4, H23 109.1
N6: C5 127.4, O7 143.5
O7: N6 143.5, C8 135.2
C8: O7 135.2, O9 119.6, C10 151.6
O9: C8 119.6
C10: C8 151.6, N11 149.2, H24 108.6, H25 108.5
N11: C10 149.2, O12 121.9, O13 121.8
O12: N11 121.9
O13: N11 121.8

Double bonds: C5=N6, C8=O9, N11=O12

C5=N6 E: Si2 and O7 on opposite sides

SMILES: C[Si](C)(C)/C=N/OC(=O)C[N+](=O)[O-]

---

C1: at (-63.7, 309.5, -97.1)
C2: at (41.9, 277.2, -22.2)
O3: at (68.8, 157.4, 36.3)
C4: at (-29.7, 57.0, 19.9)
C5: at (5.2, -53.1, 115.7)
C6: at (-43.7, -177.1, 109.4)
C7: at (-2.8, -276.3, 211.0)
O8: at (73.6, -257.0, 302.1)
O9: at (-62.4, -395.3, 189.5)
C10: at (-34.2, 1.4, -122.8)
C11: at (95.2, -2.4, -198.6)
O12: at (-138.6, -41.7, -166.0)
H13: at (-69.6, 410.1, -135.3)
H14: at (-143.5, 241.3, -121.8)
H15: at (120.6, 347.7, -0.1)
H16: at (-128.8, 97.2, 43.2)
H17: at (74.3, -26.9, 194.9)
H18: at (-113.0, -208.8, 32.8)
H19: at (-30.6, -454.2, 259.1)
H20: at (82.1, -60.8, -289.1)
H21: at (173.9, -44.7, -136.4)
H22: at (125.0, 99.3, -224.1)

Bonds of each atom but hydrogen, with their lengths:
C1: C2 133.4, H13 107.8, H14 107.8
C2: C1 133.4, O3 136.0, H15 107.9
O3: C2 136.0, C4 141.6
C4: O3 141.6, C5 150.1, C10 153.2, H16 109.5
C5: C4 150.1, C6 133.4, H17 108.3
C6: C5 133.4, C7 147.8, H18 108.1
C7: C6 147.8, O8 120.5, O9 134.8
O8: C7 120.5
O9: C7 134.8, H19 96.6
C10: C4 153.2, C11 150.0, O12 120.9
C11: C10 150.0, H20 108.5, H21 108.9, H22 109.0
O12: C10 120.9

Double bonds: C1=C2, C5=C6, C7=O8, C10=O12

C4 [C@H]: H16, C5, C10 anticlockwise seen from O3
C5=C6 E: C4 and C7 on opposite sides

SMILES: C=CO[C@H](/C=C/C(=O)O)C(C)=O